**Calculated reaction enthalpies from bond strengths (gas phase, 298.15 K, bond dissociation enthalpies in kcal/mol, ±0.6 kcal/mol)**

O=C(O)CCCC(Br)c1ccccc1 + hydrogen bromide (Br) -> bromine (BrBr) + O=C(O)CCCCc1ccccc1
Broken: Br-C in O=C(O)CCCC(Br)c1ccccc1 59.5, Br-H in hydrogen bromide (Br) 87.2
Formed: Br-Br in bromine (BrBr) 46.0, C-H in O=C(O)CCCCc1ccccc1 88.1
ΔH = 146.7 - 134.1 = 12.6 kcal/mol